Calculated bond strengths (isolated molecules, 298.15 K, some bonds left out, ±2 kJ/mol):

OB(O)c1cncc(Oc2ccccc2B(O)O)c1

| bond | radicals formed | bond dissociation enthalpy (kJ/mol) |
| --- | --- | --- |
| B-O | [OH] + O[B]c1cncc(Oc2ccccc2B(O)O)c1 | 615 |
| C-B | O[B]O + OB(O)c1ccccc1Oc1c[c]cnc1 | 488 |
| C-O | OB(O)c1c[c]cnc1 + [O]c1ccccc1B(O)O | 317 |
| C-O | [O]c1cncc(B(O)O)c1 + OB(O)c1[c]cccc1 | 340 |
| C-B | OB(O)c1cncc(Oc2[c]cccc2)c1 + O[B]O | 511 |
| B-O | O[B]c1ccccc1Oc1cncc(B(O)O)c1 + [OH] | 631 |
| O-H | [O]B(O)c1cncc(Oc2ccccc2B(O)O)c1 + [H] | 477 |
| C-H | OB(O)c1[c]ncc(Oc2ccccc2B(O)O)c1 + [H] | 455 |
| C-H | OB(O)c1cn[c]c(Oc2ccccc2B(O)O)c1 + [H] | 447 |
| C-H | OB(O)c1cncc(Oc2[c]cccc2B(O)O)c1 + [H] | 473 |
| C-H | OB(O)c1cncc(Oc2c[c]ccc2B(O)O)c1 + [H] | 471 |
| C-H | OB(O)c1cncc(Oc2cc[c]cc2B(O)O)c1 + [H] | 474 |
| C-H | OB(O)c1cncc(Oc2ccc[c]c2B(O)O)c1 + [H] | 473 |
| O-H | [O]B(O)c1ccccc1Oc1cncc(B(O)O)c1 + [H] | 492 |
| C-H | OB(O)c1[c]c(Oc2ccccc2B(O)O)cnc1 + [H] | 478 |

BrC1OCCS1

| bond | radicals formed | bond dissociation enthalpy (kJ/mol) |
| --- | --- | --- |
| C-Br | [Br] + [CH]1OCCS1 | 268 |
| C-H | Br[C]1OCCS1 + [H] | 392 |
| C-H | BrC1O[CH]CS1 + [H] | 405 |
| C-H | BrC1OC[CH]S1 + [H] | 389 |

CC(N)(C#N)CCl

| bond | radicals formed | bond dissociation enthalpy (kJ/mol) |
| --- | --- | --- |
| C-C | [CH3] + N#C[C](N)CCl | 310 |
| C-N | C[C](C#N)CCl + [NH2] | 327 |
| C-C | C[C](N)CCl + [C]#N | 448 |
| C-C | C[C](N)C#N + [CH2]Cl | 301 |
| C-Cl | [CH2]C(C)(N)C#N + [Cl] | 357 |
| C-H | [CH2]C(N)(C#N)CCl + [H] | 433 |
| N-H | CC([NH])(C#N)CCl + [H] | 436 |
| C-H | CC(N)(C#N)[CH]Cl + [H] | 417 |

SC1CCC(Cl)CC1

| bond | radicals formed | bond dissociation enthalpy (kJ/mol) |
| --- | --- | --- |
| C-S | [SH] + ClC1CC[CH]CC1 | 313 |
| C-Cl | SC1CC[CH]CC1 + [Cl] | 359 |
| S-H | [S]C1CCC(Cl)CC1 + [H] | 367 |
| C-H | S[C]1CCC(Cl)CC1 + [H] | 390 |
| C-H | SC1[CH]CC(Cl)CC1 + [H] | 417 |
| C-H | SC1C[CH]C(Cl)CC1 + [H] | 411 |
| C-H | SC1CC[C](Cl)CC1 + [H] | 404 |

O=C(O)c1cnc(Cc2ccccc2)nc1

| bond | radicals formed | bond dissociation enthalpy (kJ/mol) |
| --- | --- | --- |
| C-O | O=[C]c1cnc(Cc2ccccc2)nc1 + [OH] | 461 |
| C-C | O=[C]O + [c]1cnc(Cc2ccccc2)nc1 | 449 |
| C-C | O=C(O)c1cn[c]nc1 + [CH2]c1ccccc1 | 380 |
| C-C | [CH2]c1ncc(C(=O)O)cn1 + [c]1ccccc1 | 388 |
| O-H | [O]C(=O)c1cnc(Cc2ccccc2)nc1 + [H] | 464 |
| C-H | O=C(O)c1[c]nc(Cc2ccccc2)nc1 + [H] | 450 |
| C-H | O=C(O)c1cnc([CH]c2ccccc2)nc1 + [H] | 342 |
| C-H | O=C(O)c1cnc(Cc2[c]cccc2)nc1 + [H] | 473 |
| C-H | O=C(O)c1cnc(Cc2c[c]ccc2)nc1 + [H] | 471 |
| C-H | O=C(O)c1cnc(Cc2cc[c]cc2)nc1 + [H] | 472 |

N#Cc1cccc2cc(Cl)[nH]c12

| bond | radicals formed | bond dissociation enthalpy (kJ/mol) |
| --- | --- | --- |
| C-C | [C]#N + Clc1cc2ccc[c]c2[nH]1 | 570 |
| C-Cl | N#Cc1cccc2c[c][nH]c12 + [Cl] | 424 |
| C-H | N#Cc1[c]ccc2cc(Cl)[nH]c12 + [H] | 481 |
| C-H | N#Cc1c[c]cc2cc(Cl)[nH]c12 + [H] | 476 |
| C-H | N#Cc1cc[c]c2cc(Cl)[nH]c12 + [H] | 475 |
| C-H | N#Cc1cccc2[c]c(Cl)[nH]c12 + [H] | 509 |
| N-H | N#Cc1cccc2c1[N]C(Cl)=C2 + [H] | 391 |

CCCO[SiH2]c1ccc([N+](=O)[O-])cc1

| bond | radicals formed | bond dissociation enthalpy (kJ/mol) |
| --- | --- | --- |
| C-C | [CH3] + [CH2]CO[SiH2]c1ccc([N+](=O)[O-])cc1 | 381 |
| C-C | [CH2]C + [CH2]O[SiH2]c1ccc([N+](=O)[O-])cc1 | 368 |
| C-O | [CH2]CC + [O][SiH2]c1ccc([N+](=O)[O-])cc1 | 410 |
| O-Si | CCC[O] + O=[N+]([O-])c1ccc([SiH2])cc1 | 476 |
| C-Si | CCCO[SiH2] + O=[N+]([O-])c1cc[c]cc1 | 428 |
| C-H | [CH2]CCO[SiH2]c1ccc([N+](=O)[O-])cc1 + [H] | 427 |
| C-H | C[CH]CO[SiH2]c1ccc([N+](=O)[O-])cc1 + [H] | 419 |
| C-H | CC[CH]O[SiH2]c1ccc([N+](=O)[O-])cc1 + [H] | 403 |
| Si-H | CCCO[SiH]c1ccc([N+](=O)[O-])cc1 + [H] | 387 |
| C-H | CCCO[SiH2]c1[c]cc([N+](=O)[O-])cc1 + [H] | 470 |
| C-H | CCCO[SiH2]c1c[c]c([N+](=O)[O-])cc1 + [H] | 482 |

Cc1ccc(CC2CC2)cc1

| bond | radicals formed | bond dissociation enthalpy (kJ/mol) |
| --- | --- | --- |
| C-C | [CH3] + [c]1ccc(CC2CC2)cc1 | 432 |
| C-C | Cc1cc[c]cc1 + [CH2]C1CC1 | 418 |
| C-C | [CH2]c1ccc(C)cc1 + [CH]1CC1 | 360 |
| C-H | [CH2]c1ccc(CC2CC2)cc1 + [H] | 374 |
| C-H | Cc1[c]cc(CC2CC2)cc1 + [H] | 470 |
| C-H | Cc1c[c]c(CC2CC2)cc1 + [H] | 470 |
| C-H | Cc1ccc([CH]C2CC2)cc1 + [H] | 359 |
| C-H | Cc1ccc(C[C]2CC2)cc1 + [H] | 442 |
| C-H | Cc1ccc(CC2[CH]C2)cc1 + [H] | 455 |